Interaction energies, calculated (gas phase, molecules kept rigid in the shapes that they have in contact, zero with the same shapes far apart, ±0.004 eV)

butane, CCCC and sulfur dioxide, O=S=O, C···S

distance (Å): interaction energy (eV)
3.17: -0.028
3.37: -0.085
3.57: -0.098
3.77: -0.092
3.97: -0.079
4.27: -0.058
4.57: -0.041
5.07: -0.022
5.57: -0.013
6.57: -0.006
7.57: -0.002
9.57: 0.000

CS[C@@H]1N[C@@H]1C and trimethylamine, CN(C)C, H···N

1.70: -0.100
1.90: -0.237
2.10: -0.267
2.30: -0.251
2.50: -0.218
2.80: -0.165
3.10: -0.121
3.60: -0.073
4.10: -0.045
5.10: -0.019
6.10: -0.010
8.10: -0.004

water, O and neopentane, CC(C)(C)C, O···C

3.18: -0.029
3.38: -0.058
3.58: -0.065
3.78: -0.061
3.98: -0.053
4.28: -0.040
4.58: -0.029
5.08: -0.016
5.58: -0.009
6.58: -0.003
7.58: -0.002
9.58: 0.000

O=C/C=C/[SiH3] and c1cnc[nH]1, C···C

2.77: -0.138
2.97: -0.233
3.17: -0.255
3.37: -0.243
3.57: -0.217
3.87: -0.174
4.17: -0.137
4.67: -0.091
5.17: -0.063
6.17: -0.033
7.17: -0.020
9.17: -0.009